Geometry and vibrations (computed, gas phase, Å, at the energy minimum):

NN[C@@H]1CCN1CCc1cnc2ccccc2n1, C13H17N5:

Harmonic vibrations (cm^-1): 27, 31, 63, 91, 116, 139, 167, 181, 231, 251, 282, 306, 345, 413, 437, 441, 454, 459, 488, 499, 504, 540, 578, 618, 664, 680, 711, 725, 775, 785, 806, 810, 869, 885, 891, 925, 948, 952, 971, 976, 980, 1000, 1002, 1004, 1033, 1038, 1083, 1097, 1139, 1144, 1147, 1170, 1202, 1217, 1225, 1237, 1240, 1251, 1261, 1280, 1296, 1299, 1325, 1333, 1345, 1362, 1370, 1388, 1404, 1407, 1444, 1490, 1490, 1496, 1506, 1514, 1530, 1536, 1614, 1624, 1659, 1689, 2941, 2989, 3027, 3044, 3047, 3084, 3094, 3126, 3153, 3156, 3186, 3195, 3204, 3212, 3432, 3478, 3566
Zero-point energy: 776.6 kJ/mol
Entropy at 298.15 K (vibrations below 60 cm^-1 counted as 60): 515.1 J/(mol K)
Rotational constants (GHz): 0.750, 0.273, 0.243

35
NN[C@@H]1CCN1CCc1cnc2ccccc2n1
H 1.5574 -2.8278 -0.3793
C 0.7254 1.7298 2.6494
N 0.7976 1.5012 -2.0638
C 0.5841 -1.2501 0.6769
H 0.3945 3.2408 4.1118
C 0.3590 0.4465 2.1880
H -2.6097 -0.7793 -2.5252
H 0.9246 -0.0426 -3.4010
N -0.9900 -1.5396 2.4794
N -0.5272 -0.6520 -1.9340
H 1.4896 2.2701 2.1080
C -0.8794 1.5289 4.4482
C 0.1234 -1.9201 -1.6878
H 0.1820 1.8221 -1.3238
N 0.9598 -0.0567 1.0688
C -0.3918 -1.9911 1.4100
C 0.1154 2.2580 3.7592
C -1.6081 -0.6737 -2.9381
H 1.9964 -1.2003 -0.9023
N 2.0957 1.1914 -1.5505
H 2.6528 2.0301 -1.6311
H 0.6030 -2.3154 -2.5971
H -0.6620 -2.9864 1.0748
C -1.1507 0.7093 -3.4198
C 1.1684 -1.8265 -0.5776
H 2.0261 0.9423 -0.5672
H -1.3524 1.9635 5.3170
C -0.6259 -0.2869 2.8850
H -0.6555 -2.6323 -1.4018
H -1.4468 -1.4405 -3.7055
H -1.9981 -0.3057 4.5320
C -1.2434 0.2765 4.0227
H -1.1241 0.9008 -4.4873
H -1.6717 1.5163 -2.9092
C 0.1818 0.3993 -2.7290

CC(=O)c1cc(S(N)(=O)=O)c(C(C)=O)nc1Cl, C9H9ClN2O4S:

Harmonic vibrations (cm^-1): 28, 40, 44, 79, 117, 124, 141, 160, 169, 177, 200, 214, 238, 266, 284, 302, 335, 356, 386, 405, 454, 486, 493, 527, 564, 570, 585, 602, 623, 647, 683, 697, 707, 785, 892, 928, 974, 984, 1006, 1044, 1047, 1096, 1111, 1141, 1166, 1209, 1243, 1273, 1308, 1374, 1396, 1402, 1411, 1447, 1471, 1473, 1475, 1485, 1556, 1568, 1617, 1748, 1767, 3054, 3058, 3130, 3139, 3162, 3176, 3214, 3525, 3657
Zero-point energy: 473.8 kJ/mol
Entropy at 298.15 K (vibrations below 60 cm^-1 counted as 60): 554.5 J/(mol K)
Rotational constants (GHz): 0.587, 0.293, 0.210

26
CC(=O)c1cc(S(N)(=O)=O)c(C(C)=O)nc1Cl
O 1.9175 1.2640 -2.3684
C -1.1500 -2.8852 0.8442
H -0.6406 1.2701 -4.1326
C -0.5566 -0.4760 1.6405
O 0.1933 3.1684 -0.9750
O 0.6645 -0.6731 -3.2733
H -0.7553 -4.7171 1.8057
N -0.1374 0.7560 1.4065
S 0.6965 0.5485 -2.5375
O -1.7727 -3.3926 -0.0625
C 0.1878 1.1009 0.1602
H 0.8594 3.0759 2.0372
H -0.4037 2.4476 -2.9040
C 1.3901 3.1632 1.0913
C -0.6810 -1.4630 0.6605
Cl -0.9986 -0.7799 3.2831
H 0.1635 -3.3465 2.4987
H -0.4090 -1.8144 -1.4368
H 1.5914 4.2019 0.8521
H -1.5529 -3.5225 2.8372
H 2.3241 2.6103 1.1942
N -0.4885 1.4721 -3.1558
C -0.7867 -3.6659 2.0772
C 0.1086 0.1939 -0.9009
C 0.5749 2.5527 -0.0037
C -0.3385 -1.0894 -0.6380

CNC(=O)NCS(C)(=O)=O, C4H10N2O3S:

Harmonic vibrations (cm^-1): 38, 57, 73, 103, 148, 185, 198, 231, 264, 304, 343, 359, 434, 459, 501, 528, 570, 694, 710, 776, 792, 899, 972, 976, 1023, 1085, 1156, 1170, 1184, 1213, 1245, 1284, 1329, 1360, 1374, 1439, 1451, 1458, 1461, 1495, 1508, 1533, 1577, 1764, 3048, 3067, 3081, 3128, 3163, 3163, 3173, 3187, 3602, 3642
Zero-point energy: 418.6 kJ/mol
Entropy at 298.15 K (vibrations below 60 cm^-1 counted as 60): 449.7 J/(mol K)
Rotational constants (GHz): 2.726, 0.605, 0.590

20
CNC(=O)NCS(C)(=O)=O
H 2.0554 0.1801 -0.5210
C -1.3740 -2.2141 1.9802
C 0.2815 2.4083 0.0921
C 1.2905 0.1585 -1.2919
H -1.4489 -2.3130 -0.1256
H -0.5159 -0.8078 -1.5728
H 1.7379 -0.0769 -2.2570
C 0.0051 -1.0005 0.4000
O 1.7386 2.6078 -2.0569
H -0.6448 -2.9556 2.3070
O -0.5697 1.6944 -2.2592
H -0.4628 1.7626 0.5473
N -1.1137 -1.7458 0.6323
O 0.7117 -0.5602 1.2893
S 0.6616 1.8237 -1.5276
N 0.2706 -0.7809 -0.9430
H 1.1913 2.4268 0.6838
H -0.1120 3.4123 -0.0507
H -2.3694 -2.6473 2.0095
H -1.3329 -1.3722 2.6638

O[C@@H]1C[C@H]2CC[C@@H](OC(F)(F)F)[C@@H]2CCS1, C10H15F3O2S:

Harmonic vibrations (cm^-1): 22, 41, 58, 100, 118, 134, 179, 198, 233, 257, 268, 325, 348, 365, 372, 431, 444, 464, 487, 506, 542, 586, 629, 647, 665, 684, 687, 716, 781, 825, 877, 896, 908, 945, 959, 975, 993, 1037, 1048, 1071, 1086, 1099, 1120, 1138, 1160, 1171, 1181, 1191, 1223, 1244, 1250, 1254, 1279, 1296, 1310, 1318, 1322, 1331, 1334, 1343, 1355, 1360, 1383, 1397, 1405, 1410, 1433, 1475, 1476, 1494, 1500, 1514, 3016, 3019, 3032, 3033, 3048, 3051, 3059, 3062, 3067, 3080, 3082, 3104, 3121, 3129, 3815
Zero-point energy: 660.3 kJ/mol
Entropy at 298.15 K (vibrations below 60 cm^-1 counted as 60): 510.6 J/(mol K)
Rotational constants (GHz): 0.986, 0.247, 0.218

31
O[C@@H]1C[C@H]2CC[C@@H](OC(F)(F)F)[C@@H]2CCS1
F 0.5707 -2.7279 3.4149
C 1.1459 -0.7736 -1.0829
O 0.0319 -2.3915 1.2785
F 2.0605 -3.0573 1.9082
C 0.7410 -3.1166 2.1432
C 0.2749 -0.9694 1.3014
H -2.2330 0.9832 -0.5641
C -0.6999 -0.1937 2.1656
H 0.0049 2.8563 -3.3303
H -1.6212 2.6246 -0.3734
S -0.5777 0.2310 -3.0795
H 0.6948 1.6646 -0.1174
C 1.0815 0.0243 -2.3809
H -1.7072 -0.5551 1.9511
C -1.1091 1.7435 -2.2098
C 0.0470 -0.4156 -0.0956
F 0.3648 -4.3794 2.0427
H 2.1240 -0.5923 -0.6258
H 1.6696 -0.4582 -3.1597
O -0.1875 2.7991 -2.3904
H 1.4820 1.0281 -2.2455
H 0.3442 1.6942 2.1534
H -2.0588 1.9733 -2.7018
H -0.5168 -0.2992 3.2323
C -0.2018 1.0924 0.1284
H -1.3706 1.8626 1.8325
H -0.8870 -0.8627 -0.4486
H 1.0888 -1.8418 -1.2966
C -0.5028 1.2317 1.6462
C -1.3587 1.6205 -0.7163
H 1.3055 -0.7951 1.6205

C[P@@](C[C@H](N)S(C)(=O)=O)c1cc(Cl)cc2conc12, C11H14ClN2O3PS:

Harmonic vibrations (cm^-1): 15, 25, 42, 58, 112, 118, 123, 143, 166, 168, 194, 222, 230, 239, 250, 260, 298, 306, 318, 347, 359, 364, 368, 395, 469, 481, 500, 545, 556, 584, 607, 624, 680, 725, 759, 762, 769, 778, 793, 810, 845, 865, 901, 904, 913, 932, 938, 942, 964, 982, 987, 1008, 1090, 1125, 1152, 1160, 1178, 1230, 1239, 1276, 1302, 1319, 1325, 1340, 1352, 1354, 1360, 1408, 1436, 1445, 1453, 1461, 1463, 1471, 1477, 1543, 1582, 1669, 1671, 3039, 3053, 3064, 3071, 3117, 3120, 3149, 3167, 3184, 3207, 3221, 3276, 3484, 3570
Zero-point energy: 648.1 kJ/mol
Entropy at 298.15 K (vibrations below 60 cm^-1 counted as 60): 594.3 J/(mol K)
Rotational constants (GHz): 0.420, 0.194, 0.169

33
C[P@@](C[C@H](N)S(C)(=O)=O)c1cc(Cl)cc2conc12
C -0.9295 0.2161 -1.6277
O -0.6325 -2.2752 -3.3300
H -1.3216 -4.0527 -1.2092
S -0.0137 -2.3446 -2.0336
C 0.3606 2.8093 -1.5678
H 1.3725 2.8667 0.8129
H 2.2227 -0.7575 -2.1393
H -1.1127 0.4106 -2.6870
O 1.2237 -3.0628 -1.8779
H 0.4088 3.8007 -1.1187
H 0.6030 -0.7483 -0.4309
H -0.7438 -2.9977 0.1111
N 1.4310 -0.1317 -2.2305
H 1.3282 2.3158 -1.5246
C -0.2252 0.0828 2.9438
N -1.7544 -0.4199 1.3277
O -1.9102 -1.2544 2.4253
C 1.3910 1.7818 2.6733
H 1.1922 -0.0928 -3.2154
H 1.2829 0.6139 4.4534
P -0.9750 1.8531 -0.7580
H -1.8021 -0.3178 -1.2536
H -1.0497 -1.5457 4.2633
C -0.7486 0.3776 1.6472
C -0.1850 1.4119 0.8226
C -1.1735 -3.0244 -0.8863
C 0.8790 2.0795 1.3643
H -2.1081 -2.4741 -0.9235
Cl 2.7373 2.7219 3.2168
H 0.0768 2.9388 -2.6124
C 0.8744 0.8141 3.4750
C -1.0111 -0.9520 3.3675
C 0.3126 -0.6430 -1.4779

COC(=O)c1ccc2cccc(C3CC3)c2c1, C15H14O2:

Harmonic vibrations (cm^-1): 39, 55, 67, 99, 110, 146, 167, 178, 189, 252, 294, 307, 330, 352, 422, 448, 493, 501, 514, 552, 582, 631, 656, 706, 760, 778, 794, 796, 814, 831, 847, 865, 897, 919, 931, 937, 948, 989, 998, 1009, 1042, 1055, 1070, 1086, 1116, 1137, 1142, 1159, 1185, 1186, 1205, 1215, 1224, 1231, 1259, 1288, 1319, 1359, 1392, 1414, 1416, 1472, 1475, 1482, 1492, 1496, 1509, 1516, 1549, 1630, 1642, 1671, 1775, 3065, 3142, 3145, 3147, 3152, 3177, 3177, 3180, 3188, 3202, 3214, 3226, 3231, 3245
Zero-point energy: 663.4 kJ/mol
Entropy at 298.15 K (vibrations below 60 cm^-1 counted as 60): 506.6 J/(mol K)
Rotational constants (GHz): 0.726, 0.337, 0.235

31
COC(=O)c1ccc2cccc(C3CC3)c2c1
C 1.5733 -2.3972 -1.1661
C 2.7490 0.8736 -0.5148
C -0.4945 0.2951 0.3568
H 2.2955 1.1005 -1.4682
H -3.2406 -1.9299 -1.2306
H 0.8485 -4.0953 -2.2870
C 2.3200 -0.4091 0.1508
O -3.4052 2.2059 1.3161
C -1.8209 0.6399 0.4726
C 0.5678 -3.2008 -1.7489
H 2.2869 -0.3744 1.2330
H 4.5316 -0.2453 0.2079
C 3.6859 -0.3006 -0.4598
C -2.2545 1.8599 1.1996
C -1.1199 -1.6848 -0.9224
H -0.6902 4.1638 2.7979
C -2.4787 -1.3038 -0.7854
H -2.1341 4.4138 1.7763
H 3.8689 -0.8283 -1.3834
H 2.6084 -2.6951 -1.2598
H 0.2611 0.9274 0.7967
C -1.6136 3.7256 2.4370
C -2.8263 -0.1690 -0.1058
H -2.2673 3.4673 3.2659
O -1.2263 2.5475 1.7238
C 1.2633 -1.2513 -0.4748
C -0.1094 -0.8746 -0.3413
H 2.9569 1.7278 0.1117
C -0.7512 -2.8546 -1.6303
H -1.5270 -3.4660 -2.0717
H -3.8577 0.1319 0.0042